# Enthalpies of homolysis (computed, gas phase, 298.15 K, machine-learned potential, ±0.5 kcal/mol)

## CCCOC(=O)OC

bond	radicals formed	enthalpy of homolysis (kcal/mol)
C-C	methyl radical ([CH3]) + [CH2]COC(=O)OC	91.0
C-C	ethyl radical ([CH2]C) + [CH2]OC(=O)OC	89.8
C-O	[CH2]CC + COC([O])=O	90.3
C-O	CCC[O] + CO[C]=O	102.6
C-O	CCCO[C]=O + methoxy radical (C[O])	102.2
C-O	CCCOC([O])=O + methyl radical ([CH3])	87.6
C-H	[CH2]CCOC(=O)OC + hydrogen atom ([H])	101.8
C-H	C[CH]COC(=O)OC + hydrogen atom ([H])	99.8
C-H	CC[CH]OC(=O)OC + hydrogen atom ([H])	98.6
C-H	[CH2]OC(=O)OCCC + hydrogen atom ([H])	99.7

## CCCOC(=O)OCBr

bond	radicals formed	enthalpy of homolysis (kcal/mol)
C-C	methyl radical ([CH3]) + [CH2]COC(=O)OCBr	91.1
C-C	ethyl radical ([CH2]C) + [CH2]OC(=O)OCBr	90.6
C-O	[CH2]CC + [O]C(=O)OCBr	92.3
C-O	CCC[O] + O=[C]OCBr	103.7
C-O	CCCO[C]=O + [O]CBr	98.5
C-O	CCCOC([O])=O + [CH2]Br	86.8
C-Br	[CH2]OC(=O)OCCC + bromine atom ([Br])	68.4
C-H	[CH2]CCOC(=O)OCBr + hydrogen atom ([H])	102.0
C-H	C[CH]COC(=O)OCBr + hydrogen atom ([H])	99.9
C-H	CC[CH]OC(=O)OCBr + hydrogen atom ([H])	99.0
C-H	CCCOC(=O)O[CH]Br + hydrogen atom ([H])	100.1

## CCCOC(=O)OCNC(C)=O

bond	radicals formed	enthalpy of homolysis (kcal/mol)
C-C	methyl radical ([CH3]) + [CH2]COC(=O)OCNC(C)=O	90.9
C-C	ethyl radical ([CH2]C) + [CH2]OC(=O)OCNC(C)=O	89.9
C-O	[CH2]CC + CC(=O)NCOC([O])=O	91.3
C-O	CCC[O] + CC(=O)NCO[C]=O	103.0
C-O	CCCO[C]=O + CC(=O)NC[O]	102.9
C-O	CCCOC([O])=O + [CH2]NC(C)=O	86.6
C-N	[CH2]OC(=O)OCCC + CC([NH])=O	99.3
C-N	CCCOC(=O)OC[NH] + acetyl radical (C[C]=O)	98.1
C-C	CCCOC(=O)OCN[C]=O + methyl radical ([CH3])	89.2
C-H	[CH2]CCOC(=O)OCNC(C)=O + hydrogen atom ([H])	101.7
C-H	C[CH]COC(=O)OCNC(C)=O + hydrogen atom ([H])	99.6
C-H	CC[CH]OC(=O)OCNC(C)=O + hydrogen atom ([H])	98.5
C-H	CCCOC(=O)O[CH]NC(C)=O + hydrogen atom ([H])	99.5
N-H	CCCOC(=O)OC[N]C(C)=O + hydrogen atom ([H])	110.3
C-H	[CH2]C(=O)NCOC(=O)OCCC + hydrogen atom ([H])	98.5

## CCCOC(=O)OCO

bond	radicals formed	enthalpy of homolysis (kcal/mol)
C-C	methyl radical ([CH3]) + [CH2]COC(=O)OCO	91.1
C-C	ethyl radical ([CH2]C) + [CH2]OC(=O)OCO	90.2
C-O	[CH2]CC + [O]C(=O)OCO	92.1
C-O	CCC[O] + O=[C]OCO	103.9
C-O	CCCO[C]=O + [O]CO	101.5
C-O	CCCOC([O])=O + [CH2]O	93.5
C-O	[CH2]OC(=O)OCCC + hydroxyl radical ([OH])	101.4
C-H	[CH2]CCOC(=O)OCO + hydrogen atom ([H])	102.1
C-H	C[CH]COC(=O)OCO + hydrogen atom ([H])	99.5
C-H	CC[CH]OC(=O)OCO + hydrogen atom ([H])	98.9
C-H	CCCOC(=O)O[CH]O + hydrogen atom ([H])	98.5
O-H	CCCOC(=O)OC[O] + hydrogen atom ([H])	107.5